Conformers (computed, isolated molecules, atoms numbered as in the SMILES, hydrogens last, ±0.1 kcal/mol):

**CC(=O)N/C=C\C1(O)CC1**

conformer,shape,energy above the lowest (kcal/mol)
1,C1-C2-N4-C5 179°; C2-N4-C5-C6 -177°; C5-C6-C7-O8 -31°; C6-C7-O8-H17 -71°; hydrogen bond N4-H···O8 2.09 Å,0.00
2,C1-C2-N4-C5 -179°; C2-N4-C5-C6 180°; C5-C6-C7-O8 -1°; C6-C7-O8-H17 180°; hydrogen bond N4-H···O8 2.01 Å,2.07
3,C1-C2-N4-C5 2°; C2-N4-C5-C6 180°; C5-C6-C7-O8 -27°; C6-C7-O8-H17 -72°; hydrogen bond N4-H···O8 2.10 Å,2.32

**CC(=O)N/C=C/[C@H]1CS[C@H](C#CN)c2cccc(NO)c21**

conformer,shape,energy above the lowest (kcal/mol)
1,C1-C2-N4-C5 -178°; C2-N4-C5-C6 -178°; C5-C6-C7-C8 107°; C17-C18-N19-O20 17°; C18-N19-O20-H38 -123°,0.00
2,C1-C2-N4-C5 0°; C2-N4-C5-C6 178°; C5-C6-C7-C8 -104°; C17-C18-N19-O20 18°; C18-N19-O20-H38 -121°,0.84
3,C1-C2-N4-C5 177°; C2-N4-C5-C6 179°; C5-C6-C7-C8 -107°; C17-C18-N19-O20 16°; C18-N19-O20-H38 -120°,0.97
4,C1-C2-N4-C5 -179°; C2-N4-C5-C6 1°; C5-C6-C7-C8 -105°; C17-C18-N19-O20 18°; C18-N19-O20-H38 -123°,1.17
5,C1-C2-N4-C5 178°; C2-N4-C5-C6 -175°; C5-C6-C7-C8 4°; C17-C18-N19-O20 112°; C18-N19-O20-H38 132°,3.14

**CC(=O)N/C=C/[C@H]1CS[C@@H](C#CN)c2cccc(NO)c21**

conformer,shape,energy above the lowest (kcal/mol)
1,C1-C2-N4-C5 176°; C2-N4-C5-C6 -172°; C5-C6-C7-C8 -112°; C17-C18-N19-O20 14°; C18-N19-O20-H38 -120°; hydrogen bond N13-H···O3 2.04 Å,0.00
2,C1-C2-N4-C5 -180°; C2-N4-C5-C6 -177°; C5-C6-C7-C8 108°; C17-C18-N19-O20 15°; C18-N19-O20-H38 -123°,0.85
3,C1-C2-N4-C5 -179°; C2-N4-C5-C6 -171°; C5-C6-C7-C8 -124°; C17-C18-N19-O20 106°; C18-N19-O20-H38 107°; hydrogen bond N13-H···O3 2.01 Å,1.68
4,C1-C2-N4-C5 177°; C2-N4-C5-C6 179°; C5-C6-C7-C8 -106°; C17-C18-N19-O20 15°; C18-N19-O20-H38 -120°,1.71
5,C1-C2-N4-C5 178°; C2-N4-C5-C6 1°; C5-C6-C7-C8 -102°; C17-C18-N19-O20 17°; C18-N19-O20-H38 -121°,2.92

**CC(=O)N/C=C/N(N)c1ccc(N(C)c2ccsn2)cn1**

conformer,shape,energy above the lowest (kcal/mol)
1,C1-C2-N4-C5 180°; C2-N4-C5-C6 178°; C5-C6-N7-N8 0°; C6-N7-N8-H28 58°; C6-N7-C9-C10 -180°,0.00
2,C1-C2-N4-C5 -179°; C2-N4-C5-C6 -1°; C5-C6-N7-N8 -1°; C6-N7-N8-H28 -124°; C6-N7-C9-C10 0°,1.45
3,C1-C2-N4-C5 -178°; C2-N4-C5-C6 180°; C5-C6-N7-N8 2°; C6-N7-N8-H28 -61°; C6-N7-C9-C10 -176°,2.48
4,C1-C2-N4-C5 0°; C2-N4-C5-C6 -177°; C5-C6-N7-N8 0°; C6-N7-N8-H28 -59°; C6-N7-C9-C10 -180°,2.94

**CC(=O)N/C=C\N(N)c1ccc(N(C)c2ccsn2)cn1**

conformer,shape,energy above the lowest (kcal/mol)
1,C1-C2-N4-C5 -178°; C2-N4-C5-C6 -176°; C5-C6-N7-N8 -33°; C6-N7-N8-H28 155°; C6-N7-C9-C10 -25°,0.00
2,C1-C2-N4-C5 -176°; C2-N4-C5-C6 -176°; C5-C6-N7-N8 -32°; C6-N7-N8-H28 155°; C6-N7-C9-C10 -23°,0.01
3,C1-C2-N4-C5 179°; C2-N4-C5-C6 175°; C5-C6-N7-N8 33°; C6-N7-N8-H28 -156°; C6-N7-C9-C10 22°,0.01
4,C1-C2-N4-C5 174°; C2-N4-C5-C6 177°; C5-C6-N7-N8 33°; C6-N7-N8-H28 93°; C6-N7-C9-C10 24°,0.04
5,C1-C2-N4-C5 -175°; C2-N4-C5-C6 -176°; C5-C6-N7-N8 -139°; C6-N7-N8-H28 110°; C6-N7-C9-C10 -15°,2.93

**CC(=O)N/C=C/c1cnc(OC2(C(F)(F)F)CCCCCC2)[nH]1**

conformer,shape,energy above the lowest (kcal/mol)
1,C1-C2-N4-C5 -179°; C2-N4-C5-C6 -180°; C5-C6-C7-C8 -177°; N9-C10-O11-C12 -73°; C10-O11-C12-C13 -61°,0.00
2,C1-C2-N4-C5 -178°; C2-N4-C5-C6 -179°; C5-C6-C7-C8 -178°; N9-C10-O11-C12 -73°; C10-O11-C12-C13 -69°,0.63
3,C1-C2-N4-C5 177°; C2-N4-C5-C6 -180°; C5-C6-C7-C8 -179°; N9-C10-O11-C12 -61°; C10-O11-C12-C13 -66°,0.67
4,C1-C2-N4-C5 -178°; C2-N4-C5-C6 -179°; C5-C6-C7-C8 25°; N9-C10-O11-C12 92°; C10-O11-C12-C13 103°,1.67
5,C1-C2-N4-C5 1°; C2-N4-C5-C6 178°; C5-C6-C7-C8 176°; N9-C10-O11-C12 -10°; C10-O11-C12-C13 -171°,2.35